**Geometry (computed, gas phase, Å, at the energy minimum)**

33
C14H17NO
C 1.7621 3.5135 0.1709
H -1.0540 0.7499 0.9635
H -1.9064 -2.8751 1.7798
H 2.0651 -0.2061 0.4452
H -0.4191 -2.8363 -0.2615
H 2.2803 4.0746 0.9361
H 2.1946 -1.5800 2.3983
C 0.4194 2.0701 -1.7796
H -1.5731 0.6236 -0.7108
C 1.2900 3.0898 -2.1472
C 0.0116 -0.7464 -0.1796
C -2.2317 -1.7948 -0.6517
C 1.9664 3.8140 -1.1710
C 1.2800 -1.5764 1.8173
H -2.9763 -1.9538 -2.5377
C 0.2096 1.7563 -0.4360
H 0.0410 -2.3252 3.3805
C -0.9264 -1.9371 0.1072
C -1.1615 -2.1007 1.6023
O -3.2871 -1.5125 -0.1193
H 2.6430 4.6079 -1.4537
H 1.4365 3.3226 -3.1928
H -1.5772 -1.1764 2.0033
H 0.7350 2.2602 1.5791
C 0.1503 -2.4378 2.3004
C -0.6978 0.6177 -0.0587
N -2.1251 -1.9471 -2.0052
H 0.3608 -0.8244 -1.2148
H -1.3092 -2.3666 -2.4079
C 1.2161 -0.8200 0.7190
C 0.8895 2.4925 0.5333
H -0.1117 1.5138 -2.5425
H 0.4051 -3.4896 2.1339
SMILES: NC(=O)[C@@H]1CCC=C[C@@H]1Cc1ccccc1

31
C13H15NO2
C 3.3887 -2.3551 -0.4671
C 3.7025 0.0193 -0.3625
O 0.1396 -0.8534 0.0319
H -3.7830 1.3770 -0.1064
H 0.6706 0.8334 1.9858
C -0.3193 0.9350 1.5590
C 2.0275 -2.1864 -0.2751
C -0.4923 0.4298 0.1542
O -2.7375 0.7943 -2.4135
H 1.9499 1.2063 -0.0448
H -0.0392 1.1122 -0.5725
H -2.3105 -0.6480 0.3350
H -3.0981 2.5832 2.0588
H -3.3596 0.8670 2.2397
H 3.7890 -3.3525 -0.5806
H -0.9691 -1.6575 -1.6018
H -1.6286 -1.2916 -3.1605
C -2.7586 1.4592 0.2497
C -1.3158 1.4398 2.2869
H 5.2985 -1.3829 -0.6626
C -2.1517 0.0036 -1.6983
H -1.1187 1.7390 3.3093
H 4.3484 0.8854 -0.3911
C 4.2371 -1.2509 -0.5139
C 1.4951 -0.9041 -0.1312
H -2.3385 2.3472 -0.2259
C -2.7094 1.6075 1.7632
N -1.6440 -1.1691 -2.1636
C 2.3341 0.2061 -0.1693
H 1.3584 -3.0343 -0.2305
C -1.9656 0.2405 -0.2025
SMILES: NC(=O)[C@@H]1CCC=C[C@H]1Oc1ccccc1

18
C6H10BrN
H -2.0544 -1.1934 0.8002
Br 0.5026 2.6498 -1.2423
N -1.9565 1.3675 0.5801
H -1.6523 1.4383 1.5440
C 1.3065 -0.0651 -0.8385
C -1.0486 0.5069 -0.1634
H -0.1328 -2.6355 1.0321
H 2.0005 -1.0970 0.9299
H 0.7410 1.2541 0.7749
H -1.4260 0.4558 -1.1893
C 0.4003 0.9804 -0.2236
C 1.3496 -1.2912 0.0723
H 0.9094 -0.3394 -1.8181
H 1.7968 -2.1315 -0.4608
H 2.3058 0.3387 -0.9910
C -1.0842 -0.8734 0.4414
C -0.0186 -1.6676 0.5599
H -1.9391 2.3027 0.1923
SMILES: N[C@@H]1C=CCC[C@H]1Br

21
C7H10F3N
C -0.2399 -0.1728 1.2826
H -2.2559 0.3552 1.8403
H -2.1142 -1.2235 1.1083
H 0.5253 -0.2809 -2.0697
N 0.9977 1.5098 -1.1893
H -3.1402 0.6559 -0.4483
C 0.4689 -0.6813 0.0327
F 2.6056 -1.2145 -0.8287
C 1.9286 -0.9524 0.3003
C -1.2203 0.5978 -1.2634
C -1.7442 -0.1950 1.0495
H -1.5341 1.0611 -2.1897
H 0.7903 2.0722 -0.3748
F 2.0859 -2.0137 1.1042
H 1.9939 1.3401 -1.2024
H 0.0880 0.8479 1.4901
C -2.1032 0.3899 -0.2846
H 0.0482 -1.6546 -0.2365
H 0.0244 -0.7779 2.1492
C 0.2422 0.2626 -1.1664
F 2.5530 0.0741 0.8966
SMILES: N[C@@H]1C=CCC[C@@H]1C(F)(F)F

21
C7H10F3N
H 1.0870 2.8184 1.1552
H -0.8695 2.3935 -0.5989
C 0.4366 -0.5967 0.8753
F -1.2177 -2.6923 -0.2942
F -1.5490 -1.5891 -2.1073
H 1.3775 0.7371 2.3327
H 1.1087 0.3022 -1.6001
H -0.5015 -2.1902 1.7686
H 0.7106 2.6661 -1.2901
H -0.4966 0.6331 -2.2377
C 0.9119 0.7485 1.3554
C -0.6988 -1.7356 -1.0820
H 1.3073 -1.1878 0.5752
C 0.0961 0.6038 -1.3247
C 0.1391 1.9751 -0.6689
C 0.7526 1.8964 0.6964
H -0.9411 -0.7434 2.3742
F 0.4404 -2.2300 -1.5852
H -1.4623 -0.1016 -0.0135
C -0.4764 -0.4305 -0.3548
N -0.1550 -1.2770 2.0244
SMILES: N[C@@H]1C=CCC[C@H]1C(F)(F)F

21
C7H11F2N
H -0.7378 -0.1617 -1.5310
H -0.9203 2.1027 -0.4120
F -2.6525 -1.4549 -0.4318
H 0.4721 -0.6481 2.1312
H -0.1759 -2.0971 -0.2737
C 1.5613 -0.8725 -0.1281
H -0.1703 1.4078 1.0161
H 0.0616 -2.2029 1.9334
F -2.9846 0.6906 -0.6811
C 0.1131 -1.1456 0.1724
N -0.1447 -1.2650 1.6190
C -0.7671 -0.0526 -0.4424
H 1.0405 1.7279 -1.7611
H 1.6284 2.4055 -0.2641
H -2.3802 -0.1366 1.0305
C -2.2070 -0.2282 -0.0379
C 2.0218 0.3246 -0.5012
H 3.0817 0.4481 -0.6877
H 2.2526 -1.6953 0.0124
C 1.1431 1.5263 -0.6903
C -0.2360 1.3271 -0.0726
SMILES: N[C@@H]1C=CCC[C@@H]1C(F)F